**Calculated conformers (gas phase, atoms numbered as in the SMILES, hydrogens last, from a machine-learned potential, ±0.1 kcal/mol)**

CS[C@H]1NC[C@H](C(=O)O)[C@H](CCOc2nn[nH]n2)[C@H]1N(C)C

conformer,shape,relative energy (kcal/mol)
1,C1-S2-C3-N4 57°; C5-C6-C7-O8 -102°; C6-C7-O9-H31 170°; C6-C10-C11-C12 49°; C10-C11-C12-O13 -74°; S2 on C3 axial; C7 on C6 axial; C11 on C10 equatorial; N20 on C19 equatorial,0.00
2,C1-S2-C3-N4 54°; C5-C6-C7-O8 -51°; C6-C7-O9-H31 180°; C6-C10-C11-C12 155°; C10-C11-C12-O13 -169°; S2 on C3 axial; C7 on C6 axial; C11 on C10 equatorial; N20 on C19 equatorial,2.45
3,C1-S2-C3-N4 76°; C5-C6-C7-O8 -7°; C6-C7-O9-H31 179°; C6-C10-C11-C12 162°; C10-C11-C12-O13 -63°; S2 on C3 equatorial; C7 on C6 equatorial; C11 on C10 axial; N20 on C19 axial,2.85
4,C1-S2-C3-N4 106°; C5-C6-C7-O8 -152°; C6-C7-O9-H31 177°; C6-C10-C11-C12 -174°; C10-C11-C12-O13 85°; S2 on C3 equatorial; C7 on C6 equatorial; C11 on C10 axial; N20 on C19 axial,4.03
5,C1-S2-C3-N4 139°; C5-C6-C7-O8 -52°; C6-C7-O9-H31 -180°; C6-C10-C11-C12 63°; C10-C11-C12-O13 175°; S2 on C3 axial; C7 on C6 axial; C11 on C10 equatorial; N20 on C19 equatorial,4.76

CS[C@H]1NC[C@H](C(=O)O)[C@@H](CCOc2nn[nH]n2)[C@H]1N(C)C

conformer,shape,relative energy (kcal/mol)
1,C1-S2-C3-N4 59°; C5-C6-C7-O8 -138°; C6-C7-O9-H31 176°; C6-C10-C11-C12 -88°; C10-C11-C12-O13 63°; S2 on C3 axial; C7 on C6 axial; C11 on C10 axial; N20 on C19 equatorial,0.00
2,C1-S2-C3-N4 59°; C5-C6-C7-O8 -6°; C6-C7-O9-H31 -180°; C6-C10-C11-C12 -82°; C10-C11-C12-O13 177°; S2 on C3 axial; C7 on C6 axial; C11 on C10 axial; N20 on C19 equatorial,0.24
3,C1-S2-C3-N4 151°; C5-C6-C7-O8 34°; C6-C7-O9-H31 -177°; C6-C10-C11-C12 -83°; C10-C11-C12-O13 167°; S2 on C3 axial; C7 on C6 axial; C11 on C10 axial; N20 on C19 equatorial,2.21
4,C1-S2-C3-N4 163°; C5-C6-C7-O8 -61°; C6-C7-O9-H31 -179°; C6-C10-C11-C12 176°; C10-C11-C12-O13 52°; S2 on C3 equatorial; C7 on C6 equatorial; C11 on C10 equatorial; N20 on C19 axial,3.10
5,C1-S2-C3-N4 53°; C5-C6-C7-O8 -1°; C6-C7-O9-H31 -179°; C6-C10-C11-C12 28°; C10-C11-C12-O13 -68°; S2 on C3 axial; C7 on C6 axial; C11 on C10 axial; N20 on C19 equatorial,3.66

CS[C@H]1NC[C@H](C(=O)O)[C@@H](CCOc2nn[nH]n2)[C@@H]1N(C)C

conformer,shape,relative energy (kcal/mol)
1,C1-S2-C3-N4 -63°; C5-C6-C7-O8 -104°; C6-C7-O9-H31 174°; C6-C10-C11-C12 46°; C10-C11-C12-O13 -75°; S2 on C3 equatorial; C7 on C6 equatorial; C11 on C10 equatorial; N20 on C19 equatorial,0.00
2,C1-S2-C3-N4 -63°; C5-C6-C7-O8 -98°; C6-C7-O9-H31 -178°; C6-C10-C11-C12 -134°; C10-C11-C12-O13 -180°; S2 on C3 equatorial; C7 on C6 equatorial; C11 on C10 equatorial; N20 on C19 equatorial,0.32
3,C1-S2-C3-N4 63°; C5-C6-C7-O8 2°; C6-C7-O9-H31 -179°; C6-C10-C11-C12 -81°; C10-C11-C12-O13 167°; S2 on C3 axial; C7 on C6 axial; C11 on C10 axial; N20 on C19 axial,1.75
4,C1-S2-C3-N4 62°; C5-C6-C7-O8 106°; C6-C7-O9-H31 179°; C6-C10-C11-C12 -78°; C10-C11-C12-O13 -170°; S2 on C3 equatorial; C7 on C6 equatorial; C11 on C10 equatorial; N20 on C19 equatorial,1.95
5,C1-S2-C3-N4 58°; C5-C6-C7-O8 -47°; C6-C7-O9-H31 177°; C6-C10-C11-C12 66°; C10-C11-C12-O13 -173°,3.57

CS[C@H]1NC[C@@H](C(=O)O)[C@H](CCOc2nn[nH]n2)[C@H]1N(C)C

conformer,shape,relative energy (kcal/mol)
1,C1-S2-C3-N4 57°; C5-C6-C7-O8 60°; C6-C7-O9-H31 -180°; C6-C10-C11-C12 -67°; C10-C11-C12-O13 177°; S2 on C3 axial; C7 on C6 equatorial; C11 on C10 equatorial; N20 on C19 equatorial,0.00
2,C1-S2-C3-N4 55°; C5-C6-C7-O8 -125°; C6-C7-O9-H31 172°; C6-C10-C11-C12 121°; C10-C11-C12-O13 -66°; S2 on C3 axial; C7 on C6 equatorial; C11 on C10 equatorial; N20 on C19 equatorial,0.31
3,C1-S2-C3-N4 55°; C5-C6-C7-O8 76°; C6-C7-O9-H31 177°; C6-C10-C11-C12 161°; C10-C11-C12-O13 -59°; S2 on C3 axial; C7 on C6 equatorial; C11 on C10 equatorial; N20 on C19 equatorial,1.10
4,C1-S2-C3-N4 57°; C5-C6-C7-O8 -88°; C6-C7-O9-H31 -178°; C6-C10-C11-C12 78°; C10-C11-C12-O13 -78°; S2 on C3 axial; C7 on C6 equatorial; C11 on C10 equatorial; N20 on C19 equatorial,3.24
5,C1-S2-C3-N4 -81°; C5-C6-C7-O8 -120°; C6-C7-O9-H31 -180°; C6-C10-C11-C12 -48°; C10-C11-C12-O13 -57°; S2 on C3 axial; C7 on C6 equatorial; C11 on C10 equatorial; N20 on C19 equatorial,4.65

CN(C)[C@H]1Cc2nnc(NN)c(N)c2C1

conformer,shape,relative energy (kcal/mol)
1,C1-N2-C4-C5 60°; N8-C9-N10-N11 8°; C9-N10-N11-H26 18°; C9-C12-N13-H28 -36°,0.00
2,C1-N2-C4-C5 59°; N8-C9-N10-N11 -7°; C9-N10-N11-H26 -18°; C9-C12-N13-H28 35°,0.06
3,C1-N2-C4-C5 -179°; N8-C9-N10-N11 129°; C9-N10-N11-H26 162°; C9-C12-N13-H28 29°,0.68
4,C1-N2-C4-C5 72°; N8-C9-N10-N11 7°; C9-N10-N11-H26 -95°; C9-C12-N13-H28 -35°,1.16
5,C1-N2-C4-C5 -63°; N8-C9-N10-N11 7°; C9-N10-N11-H26 -95°; C9-C12-N13-H28 -165°,1.34

CC(=O)Nc1cccc2[nH]c(Cl)nc12

conformer,shape,relative energy (kcal/mol)
1,C1-C2-N4-C5 178°; C2-N4-C5-C6 1°,0.00
2,C1-C2-N4-C5 0°; C2-N4-C5-C6 0°,4.37